**Computed geometry (isolated molecules, Å, at the energy minimum)**

14
C5H6O3
C -0.44 -1.42 -0.80
H 0.44 2.40 0.53
H 2.06 1.72 0.45
C 1.10 1.64 0.96
H -2.50 -2.14 -0.38
O -0.06 -2.52 -1.11
C -1.92 -1.21 -0.49
H 0.05 0.59 -1.34
C 0.50 0.28 0.73
O -2.40 -0.11 -0.43
H 1.22 1.82 2.02
H 1.44 -0.46 -1.05
O 0.08 -0.41 1.63
C 0.44 -0.20 -0.71

Structure: CC(=O)CC(=O)C=O

17
C4H6BNO5
N 0.09 -0.37 1.21
B 0.33 -0.93 -2.66
H 0.38 -1.32 1.38
C -0.16 0.39 2.37
H 0.16 2.37 1.63
C 0.38 -1.16 -1.06
O 0.70 -2.24 -0.59
O -0.31 1.07 -0.55
H -0.74 2.25 3.17
C -0.59 1.82 2.19
O -0.02 -0.15 3.44
H -1.51 1.87 1.60
O -0.02 0.25 -3.20
O 0.65 -1.98 -3.44
C 0.01 -0.02 -0.10
H 0.88 -2.75 -2.91
H -0.22 0.89 -2.50

Structure: CC(=O)NC(=O)C(=O)B(O)O

16
C5H5NO5
H -1.09 -2.22 2.10
O -0.83 1.08 -2.33
H 0.60 -1.77 2.39
O 0.46 2.27 0.65
C -0.23 -1.02 0.59
C -0.12 -2.08 1.64
O 2.03 0.27 -1.82
O -1.21 -0.33 0.41
H 1.72 -1.42 -0.05
C -0.30 2.18 -0.27
C -0.15 1.09 -1.34
C 1.04 0.14 -1.15
O -1.32 2.99 -0.50
H 0.23 -3.02 1.20
N 0.91 -0.84 -0.19
H -1.75 2.69 -1.32

Structure: CC(=O)NC(=O)C(=O)C(=O)O

22
C7H11NO3
C -2.47 -1.10 1.76
H 2.37 0.77 -2.51
C 0.73 -0.02 -0.19
O 3.80 1.72 0.07
C -2.43 0.17 -0.43
H -2.70 1.10 0.08
H -1.86 0.41 -1.32
N 1.79 0.74 0.20
H -3.38 -1.61 1.46
O -0.17 0.48 1.96
C -0.37 -0.06 0.89
H -3.35 -0.32 -0.74
H -1.38 -1.65 -0.04
C -1.65 -0.75 0.52
H 1.72 1.14 1.13
C 3.17 0.44 -1.85
H 3.11 -0.65 -1.81
O 0.60 -0.62 -1.24
H 4.14 0.76 -2.22
H -2.73 -0.20 2.31
H -1.91 -1.76 2.43
C 2.99 1.02 -0.48

Structure: CC(=O)NC(=O)C(=O)C(C)C